## Bond dissociation enthalpies, computed (isolated molecules, 298.15 K, ±0.5 kcal/mol)

### CCC1CC(C(C)=O)OC1=O

bond: radicals formed | bond dissociation enthalpy (kcal/mol)
- C-C: CCC1C[CH]OC1=O + C[C]=O | 80.7
- C-C: [CH2]C + CC(=O)C1C[CH]C(=O)O1 | 84.5
- C-H: CCC1C[C](C(C)=O)OC1=O + [H] | 85.2
- C-C: CCC1CC([C]=O)OC1=O + [CH3] | 86.9
- C-C: [CH3] + [CH2]C1CC(C(C)=O)OC1=O | 90.6
- C-H: CC[C]1CC(C(C)=O)OC1=O + [H] | 91.3
- C-H: [CH2]C(=O)C1CC(CC)C(=O)O1 + [H] | 95.7
- C-H: CCC1[CH]C(C(C)=O)OC1=O + [H] | 98.7
- C-H: C[CH]C1CC(C(C)=O)OC1=O + [H] | 99.3
- C-H: [CH2]CC1CC(C(C)=O)OC1=O + [H] | 101.6

### COC(O)C(=O)Cc1cccs1

- C-O: C[O] + O=C([CH]O)Cc1cccs1 | 73.3
- C-C: COC(O)[C]=O + [CH2]c1cccs1 | 73.6
- C-H: CO[C](O)C(=O)Cc1cccs1 + [H] | 79.2
- C-H: COC(O)C(=O)[CH]c1cccs1 + [H] | 79.5
- C-O: [CH3] + [O]C(O)C(=O)Cc1cccs1 | 81.6
- C-C: CO[CH]O + O=[C]Cc1cccs1 | 83.0
- C-O: CO[CH]C(=O)Cc1cccs1 + [OH] | 88.7
- C-H: [CH2]OC(O)C(=O)Cc1cccs1 + [H] | 97.9
- C-C: [CH2]C(=O)C(O)OC + [c]1cccs1 | 101.8
- O-H: COC([O])C(=O)Cc1cccs1 + [H] | 106.9
- C-H: COC(O)C(=O)Cc1c[c]cs1 + [H] | 115.5
- C-H: COC(O)C(=O)Cc1[c]ccs1 + [H] | 115.7
- C-H: COC(O)C(=O)Cc1cc[c]s1 + [H] | 117.8

### OCCPCCO

- C-P: [CH2]CO + OCC[PH] | 74.1
- P-H: OCC[P]CCO + [H] | 80.8
- C-C: [CH2]O + [CH2]PCCO | 83.2
- C-O: [OH] + [CH2]CPCCO | 94.2
- C-H: O[CH]CPCCO + [H] | 94.3
- C-H: OC[CH]PCCO + [H] | 95.2
- O-H: [O]CCPCCO + [H] | 105.9

### CS(=O)(=O)NC(=O)NC1CC1

- C-S: [CH3] + O=C(NC1CC1)N[S](=O)=O | 76.7
- N-S: C[S](=O)=O + [NH]C(=O)NC1CC1 | 78.9
- C-N: CS(=O)(=O)N[C]=O + [NH]C1CC1 | 94.5
- C-N: CS([NH])(=O)=O + O=[C]NC1CC1 | 95.4
- N-H: CS(=O)(=O)NC(=O)[N]C1CC1 + [H] | 100.0
- C-H: CS(=O)(=O)NC(=O)N[C]1CC1 + [H] | 103.2
- C-H: [CH2]S(=O)(=O)NC(=O)NC1CC1 + [H] | 104.2
- C-N: CS(=O)(=O)NC([NH])=O + [CH]1CC1 | 105.3
- C-H: CS(=O)(=O)NC(=O)NC1[CH]C1 + [H] | 109.4
- N-H: CS(=O)(=O)[N]C(=O)NC1CC1 + [H] | 110.9

### CS(=O)(=O)c1ccc(C2CC2)cc1Br

- C-S: [CH3] + O=[S](=O)c1ccc(C2CC2)cc1Br | 72.3
- C-Br: CS(=O)(=O)c1[c]cc(C2CC2)cc1 + [Br] | 79.9
- C-S: C[S](=O)=O + Brc1[c]ccc(C2CC2)c1 | 81.4
- C-H: CS(=O)(=O)c1ccc([C]2CC2)cc1Br + [H] | 97.8
- C-H: [CH2]S(=O)(=O)c1ccc(C2CC2)cc1Br + [H] | 104.1
- C-H: CS(=O)(=O)c1ccc(C2[CH]C2)cc1Br + [H] | 108.5
- C-H: CS(=O)(=O)c1ccc(C2CC2)[c]c1Br + [H] | 113.3
- C-H: CS(=O)(=O)c1c[c]c(C2CC2)cc1Br + [H] | 113.8
- C-C: CS(=O)(=O)c1cc[c]cc1Br + [CH]1CC1 | 114.2
- C-H: CS(=O)(=O)c1[c]cc(C2CC2)cc1Br + [H] | 114.6

### O=C1CC(Br)CN1C(F)(F)F

- C-Br: O=C1C[CH]CN1C(F)(F)F + [Br] | 67.4
- C-H: O=C1CC(Br)[CH]N1C(F)(F)F + [H] | 91.4
- C-H: O=C1[CH]C(Br)CN1C(F)(F)F + [H] | 93.9
- C-H: O=C1C[C](Br)CN1C(F)(F)F + [H] | 97.2
- C-N: O=C1CC(Br)C[N]1 + F[C](F)F | 100.9
- C-F: O=C1CC(Br)CN1[C](F)F + [F] | 124.7

### CCC(=O)c1cccc([N+](=O)[O-])c1

- C-N: CCC(=O)c1c[c]ccc1 + O=[N+][O-] | 73.0
- C-C: [CH3] + [CH2]C(=O)c1cccc([N+](=O)[O-])c1 | 84.8
- C-C: [CH2]C + O=[C]c1cccc([N+](=O)[O-])c1 | 85.6
- C-H: C[CH]C(=O)c1cccc([N+](=O)[O-])c1 + [H] | 91.3
- C-C: CC[C]=O + O=[N+]([O-])c1c[c]ccc1 | 98.1
- C-H: [CH2]CC(=O)c1cccc([N+](=O)[O-])c1 + [H] | 101.9
- C-H: CCC(=O)c1[c]ccc([N+](=O)[O-])c1 + [H] | 113.1
- C-H: CCC(=O)c1c[c]cc([N+](=O)[O-])c1 + [H] | 113.5
- C-H: CCC(=O)c1[c]c([N+](=O)[O-])ccc1 + [H] | 114.5
- C-H: CCC(=O)c1cc[c]c([N+](=O)[O-])c1 + [H] | 115.7

### [N-]=[N+]=CC(=O)Cc1ccco1

- C-C: [N-]=[N+]=C[C]=O + [CH2]c1ccco1 | 68.3
- C-H: [N-]=[N+]=CC(=O)[CH]c1ccco1 + [H] | 81.8
- C-C: [CH]=[N+]=[N-] + O=[C]Cc1ccco1 | 90.8
- C-H: [N-]=[N+]=[C]C(=O)Cc1ccco1 + [H] | 105.0
- C-C: [CH2]C(=O)C=[N+]=[N-] + [c]1ccco1 | 107.0
- C-H: [N-]=[N+]=CC(=O)Cc1c[c]co1 + [H] | 120.1
- C-H: [N-]=[N+]=CC(=O)Cc1[c]cco1 + [H] | 120.1
- C-H: [N-]=[N+]=CC(=O)Cc1cc[c]o1 + [H] | 120.1